## Proton affinities of COCC=CO[Si](C)(C)C (calculated, isolated molecules, 298.15 K, ±0.5 kcal/mol)

ion formed: atom | proton affinity (kcal/mol)
- COCC=C[OH+][Si](C)(C)C: O | 212.8
- C[OH+]CC=CO[Si](C)(C)C: O | 212.7